Computed positions (Å), relaxed molecules. Atoms in no particular order

atom	x (Å)	y (Å)	z (Å)
C1	2.531	0.920	0.517
H2	0.068	0.213	1.221
C3	-0.936	-0.094	-0.673
H4	-2.874	0.002	1.277
H5	1.851	-0.187	-1.243
H6	-3.651	-0.582	-0.922
H7	3.566	0.933	0.203
H8	-0.745	-0.600	-1.624
H9	-1.045	0.969	-0.903
H10	0.398	-1.349	0.484
H11	-2.401	-2.166	0.379
O12	1.642	1.689	-0.300
C13	1.524	0.264	-0.311
H14	2.356	1.007	1.582
Si15	-2.541	-0.734	0.040
C16	0.255	-0.287	0.269

Bonds of each atom but hydrogen, with their lengths:
C1: H7 1.082, O12 1.431, C13 1.459, H14 1.083
C3: H8 1.094, H9 1.093, Si15 1.869, C16 1.531
O12: C1 1.431, C13 1.430
C13: C1 1.459, H5 1.086, O12 1.430, C16 1.500
Si15: C3 1.869, H4 1.477, H6 1.477, H11 1.478
C16: H2 1.091, C3 1.531, H10 1.093, C13 1.500

SMILES: [SiH3]CC[C@@H]1CO1

Atoms in the order of the SMILES: Si15, C3, C16, C13, C1, O12


atom	x (Å)	y (Å)	z (Å)
O1	-0.114	1.449	-1.678
H2	0.230	-2.056	-2.299
C3	-1.347	-1.104	-1.168
C4	-1.685	-2.375	-0.399
N5	-0.429	-0.348	-0.310
H6	-0.165	-0.749	0.575
P7	1.455	0.725	1.799
H8	-3.311	-0.894	-2.026
H9	1.334	2.287	-0.010
H10	-2.371	-2.988	-0.981
H11	3.604	1.821	1.363
H12	-3.108	-0.058	-0.481
H13	0.120	2.302	3.060
C14	-2.620	-0.303	-1.425
H15	1.629	1.917	3.895
H16	-2.165	-2.135	0.552
C17	1.187	2.141	2.925
H18	1.641	3.054	2.534
H19	-0.392	-0.566	-3.030
H20	3.729	0.564	2.608
H21	-1.348	-2.058	-3.101
C22	0.110	0.852	-0.638
C23	3.276	0.822	1.651
H24	3.617	0.105	0.905
N25	0.970	1.402	0.315
H26	-0.787	-2.960	-0.200
H27	-2.390	0.620	-1.952
C28	-0.668	-1.466	-2.487

Bonds of each atom but hydrogen, with their lengths:
O1: C22 1.220
C3: C4 1.523, N5 1.466, C14 1.526, C28 1.527
C4: C3 1.523, H10 1.089, H16 1.092, H26 1.090
N5: C3 1.466, H6 1.007, C22 1.356
P7: C17 1.829, C23 1.830, N25 1.702
C14: C3 1.526, H8 1.090, H12 1.091, H27 1.087
C17: P7 1.829, H13 1.087, H15 1.089, H18 1.092
C22: O1 1.220, N5 1.356, N25 1.397
C23: P7 1.830, H11 1.090, H20 1.090, H24 1.089
N25: P7 1.702, H9 1.011, C22 1.397
C28: H2 1.091, C3 1.527, H19 1.087, H21 1.091

Double bond: O1=C22

SMILES: CP(C)NC(=O)NC(C)(C)C

Atoms in the order of the SMILES: C17, P7, C23, N25, C22, O1, N5, C3, C14, C28, C4